**Enthalpies of isomers (computed, gas phase, 298.15 K, ±0.9 kJ/mol)**

**C9H15N5O**

isomer: ΔH relative to the lowest isomer listed (kJ/mol)
c1n[nH]nc1O[C@@H]1CCN[C@@H]2NCC[C@@H]21: 0
c1n[nH]nc1O[C@@H]1CCN[C@H]2NCC[C@H]21: 2
c1n[nH]nc1O[C@@H]1CCN[C@@H]2NCC[C@H]21: 9
c1n[nH]nc1O[C@@H]1CCN[C@H]2NCC[C@@H]21: 11

**C6H6N2O3S**

C[S@@](=O)[C@H]1C(=O)NC(=O)[C@@H]1C#N: 0
C[S@@](=O)[C@@H]1C(=O)NC(=O)[C@H]1C#N: 4
C[S@@](=O)[C@@H]1C(=O)NC(=O)[C@@H]1C#N: 11
C[S@@](=O)[C@H]1C(=O)NC(=O)[C@H]1C#N: 19

**C5H7ClO2**

CC(=O)/C=C\[C@@H](O)Cl: 0
CC(=O)/C=C/[C@@H](O)Cl: 2